Enthalpies of isomers (calculated, gas phase, 298.15 K)

C9H10N2O2 (±0.01 eV):

| isomer | ΔH relative to the lowest isomer listed (eV) |
| --- | --- |
| CC(=O)/C(Cc1ccncc1)=N\O | 0.206 |
| CC(=O)/C(Cc1ccncc1)=N/O | 0.000 |

C15H24N2O2S (±0.013 eV):

| isomer | ΔH relative to the lowest isomer listed (eV) |
| --- | --- |
| O=C(N[C@@H]1CCOC1)N1CC[C@]23CCS[C@@H]2CCC[C@@H]13 | 1.096 |
| O=C(N[C@@H]1CCOC1)N1CC[C@@]23CCS[C@H]2CCC[C@H]13 | 1.079 |
| O=C(N[C@@H]1CCOC1)N1CC[C@@]23CCS[C@@H]2CCC[C@H]13 | 0.063 |
| O=C(N[C@@H]1CCOC1)N1CC[C@@]23CCS[C@H]2CCC[C@@H]13 | 0.000 |

C6H13NO2 (±0.008 eV):

| isomer | ΔH relative to the lowest isomer listed (eV) |
| --- | --- |
| NC[C@@H]1CCC[C@@H]1OO | 0.000 |
| NC[C@@H]1CCC[C@H]1OO | 0.000 |

C12H15F (±0.01 eV):

| isomer | ΔH relative to the lowest isomer listed (eV) |
| --- | --- |
| CC(C)C/C=C\c1cccc(F)c1 | 0.087 |
| CC(C)C/C=C/c1cccc(F)c1 | 0.000 |

C6H5NO (±0.008 eV):

| isomer | ΔH relative to the lowest isomer listed (eV) |
| --- | --- |
| CC#C[C@@H]1O[C@@H]1C#N | 0.006 |
| CC#C[C@@H]1O[C@H]1C#N | 0.000 |

C10H8N2 (±0.02 eV):

| isomer | ΔH relative to the lowest isomer listed (eV) |
| --- | --- |
| C#C/N=C/C=C/c1ccncc1 | 1.933 |
| C=C/C=N/c1ccc(C#N)cc1 | 0.135 |
| N#Cc1ccc(/C=C/C=N)cc1 | 0.000 |

C9H16O4 (±0.01 eV):

| isomer | ΔH relative to the lowest isomer listed (eV) |
| --- | --- |
| COCCC(=O)O[C@@H](C)C[C@@H]1CO1 | 0.003 |
| COCCC(=O)O[C@@H](C)C[C@H]1CO1 | 0.000 |

C15H19NO3S2 (±0.04 eV):

| isomer | ΔH relative to the lowest isomer listed (eV) |
| --- | --- |
| CC(=O)[C@@]12SC[C@@H](Cc3cnccc3S(C)(=O)=O)[C@@H]1[C@H]2C | 0.942 |
| CC(=O)[C@@H]1C[C@@H](Sc2ncccc2CO)S[C@@H](C(C)=O)C1 | 0.000 |